## Effects of one substituent (calculated, gas phase, 298.15 K, machine-learned potential, ±0.5 kcal/mol)

### Bond dissociation enthalpy

substituent	molecule	product	bond dissociation enthalpy (kcal/mol)
cyclopropyl	Fc1cccc(CCC2CC2)c1	Fc1cccc(C[CH]C2CC2)c1 + [H]	97.4
hydroxymethyl	OCCCc1cccc(F)c1	OC[CH]Cc1cccc(F)c1 + [H]	99.9
carbamoyl	NC(=O)CCc1cccc(F)c1	NC(=O)[CH]Cc1cccc(F)c1 + [H]	94.7
carboxy	O=C(O)CCc1cccc(F)c1	O=C(O)[CH]Cc1cccc(F)c1 + [H]	94.3
vinyl	C=CCCc1cccc(F)c1	C=C[CH]Cc1cccc(F)c1 + [H]	85.8
benzyl	Fc1cccc(CCCc2ccccc2)c1	Fc1cccc(C[CH]Cc2ccccc2)c1 + [H]	99.3
methoxycarbonyl	COC(=O)CCc1cccc(F)c1	COC(=O)[CH]Cc1cccc(F)c1 + [H]	94.4
methylsulfonyl	CS(=O)(=O)CCc1cccc(F)c1	CS(=O)(=O)[CH]Cc1cccc(F)c1 + [H]	100.6
dimethylamino	CN(C)CCc1cccc(F)c1	CN(C)[CH]Cc1cccc(F)c1 + [H]	92.5
acetamido	CC(=O)NCCc1cccc(F)c1	CC(=O)N[CH]Cc1cccc(F)c1 + [H]	93.8
trifluoromethyl	Fc1cccc(CCC(F)(F)F)c1	Fc1cccc(C[CH]C(F)(F)F)c1 + [H]	102.6
fluoro	FCCc1cccc(F)c1	F[CH]Cc1cccc(F)c1 + [H]	100.0

substituent	molecule	product	bond dissociation enthalpy (kcal/mol)
methyl	CC[SiH2]C	C[CH][SiH2]C + [H]	97.0
chloro	C[SiH2]CCl	C[SiH2][CH]Cl + [H]	94.5
amino	C[SiH2]CN	C[SiH2][CH]N + [H]	86.6
carboxy	C[SiH2]CC(=O)O	C[SiH2][CH]C(=O)O + [H]	95.3
acetyl	C[SiH2]CC(C)=O	C[SiH2][CH]C(C)=O + [H]	94.8
mercapto	C[SiH2]CS	C[SiH2][CH]S + [H]	89.7
H	C[SiH2]C	[CH2][SiH2]C + [H]	101.4
vinyl	C=CC[SiH2]C	C=C[CH][SiH2]C + [H]	86.5

### Proton affinity

substituent	molecule	product	proton affinity (kcal/mol)
mercapto	Sc1cc(C2CCC2)no1	Sc1cc(C2CCC2)[nH+]o1	214.2
methyl	Cc1cc(C2CCC2)no1	Cc1cc(C2CCC2)[nH+]o1	216.7
H	c1cc(C2CCC2)no1	c1cc(C2CCC2)[nH+]o1	211.3
4-aminophenyl	Nc1ccc(-c2cc(C3CCC3)no2)cc1	Nc1ccc(-c2cc(C3CCC3)[nH+]o2)cc1	225.0
dihydroxyboryl	OB(O)c1cc(C2CCC2)no1	OB(O)c1cc(C2CCC2)[nH+]o1	213.9
phenyl	c1ccc(-c2cc(C3CCC3)no2)cc1	c1ccc(-c2cc(C3CCC3)[nH+]o2)cc1	218.7